## Electron affinities of radicals, computed (gas phase, 298.15 K, machine-learned potential, ±0.5 kcal/mol)

radical                          anion                             electron affinity (kcal/mol)
[NH]C(=O)c1cccc([N+](=O)[O-])n1  [NH-]C(=O)c1cccc([N+](=O)[O-])n1  78.5